Calculated electron affinities of radicals (isolated molecules, 298.15 K, from a machine-learned potential, ±0.7 kcal/mol)

radical	anion	electron affinity (kcal/mol)
[O]N=COc1ccccc1	[O-]N=COc1ccccc1	46.2
[NH]c1ccc(C(=O)Nc2ccncc2)c(N)c1F	[NH-]c1ccc(C(=O)Nc2ccncc2)c(N)c1F	62.0
[NH]c1c(C(=O)Nc2ccncc2)ccc(N)c1F	[NH-]c1c(C(=O)Nc2ccncc2)ccc(N)c1F	66.7
Nc1ccc(C(=O)[N]c2ccncc2)c(N)c1F	Nc1ccc(C(=O)[N-]c2ccncc2)c(N)c1F	76.0